Calculated conformers (gas phase, atoms numbered as in the SMILES, hydrogens last, ±0.1 kcal/mol)

C#C[C@]1(C(=O)NC)[C@H](C(=O)O)[C@H](C)[C@]1(C=O)/C=N/O[C@H](O)Cl:

{"conformer": "1", "shape": "C2-C3-C4-O5 -96°; C3-C4-N6-C7 -180°; C3-C8-C9-O10 -124°; C8-C9-O11-H29 -1°; C12-C14-C15-O16 85°; hydrogen bond O11-H···O5 1.82 Å", "energy_above_the_lowest_kcal_per_mol": 0.00}
{"conformer": "2", "shape": "C2-C3-C4-O5 -179°; C3-C4-N6-C7 -178°; C3-C8-C9-O10 27°; C8-C9-O11-H29 -176°; C12-C14-C15-O16 -17°", "energy_above_the_lowest_kcal_per_mol": 1.43}
{"conformer": "3", "shape": "C2-C3-C4-O5 98°; C3-C4-N6-C7 177°; C3-C8-C9-O10 -125°; C8-C9-O11-H29 -180°; C12-C14-C15-O16 26°", "energy_above_the_lowest_kcal_per_mol": 2.00}
{"conformer": "4", "shape": "C2-C3-C4-O5 -144°; C3-C4-N6-C7 178°; C3-C8-C9-O10 -63°; C8-C9-O11-H29 -178°; C12-C14-C15-O16 0°", "energy_above_the_lowest_kcal_per_mol": 2.68}
{"conformer": "5", "shape": "C2-C3-C4-O5 105°; C3-C4-N6-C7 177°; C3-C8-C9-O10 40°; C8-C9-O11-H29 -177°; C12-C14-C15-O16 19°; hydrogen bond N6-H···O10 2.10 Å", "energy_above_the_lowest_kcal_per_mol": 3.31}

C#C[C@]1(C(=O)NC)[C@H](C(=O)O)[C@@H](C)[C@]1(C=O)/C=N/O[C@H](O)Cl:

{"conformer": "1", "shape": "C2-C3-C4-O5 97°; C3-C4-N6-C7 177°; C3-C8-C9-O10 55°; C8-C9-O11-H29 -180°; C12-C14-C15-O16 34°; hydrogen bond N6-H···O10 2.12 Å", "energy_above_the_lowest_kcal_per_mol": 0.00}
{"conformer": "2", "shape": "C2-C3-C4-O5 98°; C3-C4-N6-C7 176°; C3-C8-C9-O10 54°; C8-C9-O11-H29 -179°; C12-C14-C15-O16 34°; hydrogen bond N6-H···O10 2.12 Å", "energy_above_the_lowest_kcal_per_mol": 0.83}
{"conformer": "3", "shape": "C2-C3-C4-O5 -95°; C3-C4-N6-C7 -178°; C3-C8-C9-O10 -119°; C8-C9-O11-H29 -3°; C12-C14-C15-O16 81°; hydrogen bond N6-H···N18 2.30 Å; hydrogen bond O11-H···O5 1.85 Å", "energy_above_the_lowest_kcal_per_mol": 1.47}
{"conformer": "4", "shape": "C2-C3-C4-O5 -96°; C3-C4-N6-C7 -178°; C3-C8-C9-O10 -119°; C8-C9-O11-H29 -3°; C12-C14-C15-O16 83°; hydrogen bond O11-H···O5 1.85 Å", "energy_above_the_lowest_kcal_per_mol": 2.06}
{"conformer": "5", "shape": "C2-C3-C4-O5 -179°; C3-C4-N6-C7 -177°; C3-C8-C9-O10 -118°; C8-C9-O11-H29 -179°; C12-C14-C15-O16 -15°", "energy_above_the_lowest_kcal_per_mol": 2.76}